## Bond dissociation enthalpy by substituent, calculated (gas phase, 298.15 K, machine-learned potential, ±0.02 eV)

{"substituent": "H", "molecule": "COCCF", "product": "[CH2]COC + [F]", "bond_dissociation_enthalpy_ev": 4.873}
{"substituent": "fluoro", "molecule": "COCC(F)F", "product": "COC[CH]F + [F]", "bond_dissociation_enthalpy_ev": 5.225}
{"substituent": "propynyl", "molecule": "CC#CC(F)COC", "product": "CC#C[CH]COC + [F]", "bond_dissociation_enthalpy_ev": 4.340}
{"substituent": "trimethylsilyl", "molecule": "COCC(F)[Si](C)(C)C", "product": "COC[CH][Si](C)(C)C + [F]", "bond_dissociation_enthalpy_ev": 4.599}
{"substituent": "bromo", "molecule": "COCC(F)Br", "product": "COC[CH]Br + [F]", "bond_dissociation_enthalpy_ev": 4.831}

{"substituent": "hydroxy", "molecule": "O=C(O)c1cccc(C(=O)OCO)c1", "product": "O=C(OCO)c1[c]ccc(C(=O)O)c1 + [H]", "bond_dissociation_enthalpy_ev": 4.951}
{"substituent": "acetamido", "molecule": "CC(=O)NCOC(=O)c1cccc(C(=O)O)c1", "product": "CC(=O)NCOC(=O)c1[c]ccc(C(=O)O)c1 + [H]", "bond_dissociation_enthalpy_ev": 4.985}
{"substituent": "methoxycarbonyl", "molecule": "COC(=O)COC(=O)c1cccc(C(=O)O)c1", "product": "COC(=O)COC(=O)c1[c]ccc(C(=O)O)c1 + [H]", "bond_dissociation_enthalpy_ev": 4.948}
{"substituent": "trifluoromethyl", "molecule": "O=C(O)c1cccc(C(=O)OCC(F)(F)F)c1", "product": "O=C(OCC(F)(F)F)c1[c]ccc(C(=O)O)c1 + [H]", "bond_dissociation_enthalpy_ev": 4.954}
{"substituent": "acetoxy", "molecule": "CC(=O)OCOC(=O)c1cccc(C(=O)O)c1", "product": "CC(=O)OCOC(=O)c1[c]ccc(C(=O)O)c1 + [H]", "bond_dissociation_enthalpy_ev": 4.957}